Computed tautomers (gas phase, 298.15 K, machine-learned potential, ±0.4 kcal/mol)

tautomer A: tautomer B | ΔH (A to B) (kcal/mol) | ΔG (A to B) (kcal/mol)
O=C(O)CC=NCS: O=C(O)C=CNCS | -6.8 | -6.6
O=C(O)CC=NCS: OC(O)=CC=NCS | 6.8 | 7.4
O=C(O)CN=CCBr: OC(O)=CN=CCBr | 14.0 | 14.2
O=C(O)CN=CCC(F)(F)F: OC(O)=CN=CCC(F)(F)F | 14.0 | 14.1
O=C(O)CN=CCC1CC1: OC(O)=CN=CCC1CC1 | 16.1 | 16.2
O=C(O)CN=CCCl: OC(O)=CN=CCCl | 14.1 | 14.3
O=C(O)CN=CCF: OC(O)=CN=CCF | 14.1 | 14.3
O=C(O)CN=CCS: OC(O)=CN=CCS | 14.9 | 15.1
O=C(O)CN=CC[N+](=O)[O-]: O=[N+]([O-])CC=NC=C(O)O | 13.6 | 14.3
O=C(O)CN=CC[N+](=O)[O-]: O=[N+]([O-])C=CNC=C(O)O | 17.4 | 17.3
O=C(O)CN=CC[N+](=O)[O-]: [O-][N+](O)=C=CNC=C(O)O | 54.6 | 55.7
O=C(O)CN=CC[N+](=O)[O-]: [O-][N+](O)=CC=NC=C(O)O | 18.8 | 19.5
O=CCC=NCC(=O)O: O=CC=CNCC(=O)O | -7.2 | -7.0
O=CCC=NCC(=O)O: OC=CC=NC=C(O)O | 13.0 | 14.0
O=CCC=NCC(=O)O: O=CC=CNC=C(O)O | 13.8 | 14.3
O=CCC=NCC(=O)O: O=C(O)CN=CC=CO | -3.8 | -2.9
O=CCC=NCC1CC1: O=CC=CNCC1CC1 | -9.1 | -8.4
O=CCC=NCC1CC1: OC=CC=NCC1CC1 | -4.5 | -3.4
O=CCC=NCCc1ccccc1: OC=CC=NCCc1ccccc1 | -3.8 | -3.0
O=CCC=NCCc1ccccc1: O=CC=CNCCc1ccccc1 | -5.4 | -4.8
O=CCC=NCO: O=CC=CNCO | -6.5 | -5.6
O=CCC=NCO: OC=CC=NCO | -4.3 | -3.1